**Computed vibrations (isolated molecules, harmonic)**

CC(=O)N[C@@H]1CN[C@H](C(C)C)[C@@H]2C[C@@H](N)C[C@]23CCCC[C@@H]13, C18H33N3O:

Frequencies (harmonic, cm-1): 33, 38, 47, 51, 63, 72, 90, 127, 137, 163, 189, 208, 230, 230, 236, 269, 273, 292, 296, 305, 311, 341, 349, 372, 405, 418, 422, 442, 453, 463, 473, 499, 507, 526, 549, 572, 593, 625, 640, 659, 683, 727, 815, 829, 838, 851, 857, 863, 882, 891, 911, 921, 930, 940, 956, 970, 978, 984, 994, 1008, 1012, 1027, 1048, 1058, 1067, 1079, 1089, 1097, 1106, 1118, 1132, 1136, 1148, 1159, 1171, 1175, 1182, 1192, 1192, 1213, 1242, 1250, 1264, 1268, 1284, 1286, 1300, 1302, 1316, 1326, 1328, 1342, 1346, 1353, 1356, 1364, 1368, 1377, 1384, 1388, 1389, 1394, 1398, 1406, 1410, 1416, 1421, 1431, 1439, 1479, 1487, 1488, 1490, 1495, 1497, 1498, 1501, 1502, 1508, 1511, 1513, 1520, 1526, 1547, 1656, 1742, 2878, 2960, 2996, 3015, 3020, 3022, 3026, 3030, 3032, 3038, 3042, 3043, 3052, 3055, 3062, 3068, 3068, 3071, 3082, 3090, 3092, 3093, 3099, 3103, 3126, 3132, 3137, 3140, 3144, 3485, 3554, 3576, 3633
Zero-point energy: 316.3 kcal/mol
Entropy at 298.15 K (vibrations below 60 cm^-1 counted as 60): 641.7 J/(mol K)
Rotational constants (GHz): 0.370, 0.213, 0.189

CC(=O)N[C@@H]1CN[C@@](/C=N/c2cc[nH]n2)(B(O)O)N1, C9H15BN6O3:

Frequencies (harmonic, cm-1): 19, 21, 29, 50, 70, 71, 78, 87, 115, 122, 168, 200, 217, 274, 298, 328, 351, 379, 429, 435, 473, 483, 501, 513, 537, 551, 609, 637, 653, 660, 674, 689, 699, 720, 750, 773, 802, 837, 868, 895, 932, 941, 963, 987, 996, 1011, 1019, 1030, 1036, 1060, 1066, 1069, 1087, 1102, 1111, 1133, 1161, 1202, 1226, 1277, 1295, 1297, 1315, 1347, 1351, 1388, 1390, 1406, 1411, 1447, 1453, 1480, 1486, 1494, 1496, 1505, 1527, 1560, 1562, 1695, 1741, 3045, 3058, 3067, 3071, 3144, 3146, 3146, 3267, 3288, 3474, 3553, 3644, 3689, 3759, 3859
Zero-point energy: 170.6 kcal/mol
Entropy at 298.15 K (vibrations below 60 cm^-1 counted as 60): 589.9 J/(mol K)
Rotational constants (GHz): 0.510, 0.237, 0.179

CC(=O)N[C@@H]1CN[C@](/C=N\c2cc[nH]n2)(B(O)O)N1, C9H15BN6O3:

Frequencies (harmonic, cm-1): 24, 31, 42, 47, 54, 66, 93, 105, 130, 155, 165, 191, 212, 261, 308, 317, 351, 393, 394, 446, 476, 483, 488, 541, 543, 582, 614, 629, 640, 653, 660, 670, 695, 726, 742, 775, 795, 851, 875, 885, 912, 932, 941, 985, 1000, 1006, 1014, 1024, 1031, 1060, 1061, 1066, 1074, 1106, 1109, 1144, 1162, 1174, 1218, 1245, 1259, 1295, 1309, 1350, 1375, 1384, 1396, 1397, 1413, 1428, 1450, 1457, 1479, 1488, 1491, 1502, 1520, 1534, 1562, 1680, 1733, 3000, 3057, 3087, 3097, 3130, 3139, 3152, 3268, 3291, 3546, 3570, 3656, 3690, 3723, 3856
Zero-point energy: 170.3 kcal/mol
Entropy at 298.15 K (vibrations below 60 cm^-1 counted as 60): 585.6 J/(mol K)
Rotational constants (GHz): 0.813, 0.203, 0.200

CC(=O)N[C@@H]1CN[C@@H](C=O)[C@@H]1C(F)(F)C(N)=O, C9H13F2N3O3:

Frequencies (harmonic, cm-1): 33, 44, 50, 63, 74, 79, 86, 139, 159, 200, 224, 241, 260, 279, 302, 322, 367, 380, 421, 434, 465, 487, 581, 600, 619, 622, 638, 652, 694, 718, 760, 779, 830, 863, 883, 909, 956, 976, 991, 1013, 1029, 1060, 1082, 1095, 1108, 1123, 1136, 1142, 1176, 1232, 1240, 1262, 1281, 1325, 1334, 1348, 1364, 1394, 1406, 1408, 1411, 1439, 1478, 1492, 1497, 1523, 1585, 1624, 1737, 1774, 1775, 2974, 3044, 3050, 3056, 3062, 3090, 3134, 3146, 3164, 3505, 3578, 3606, 3746
Zero-point energy: 147.6 kcal/mol
Entropy at 298.15 K (vibrations below 60 cm^-1 counted as 60): 554.1 J/(mol K)
Rotational constants (GHz): 0.571, 0.495, 0.323